Computed electron affinities of radicals (gas phase, 298.15 K, ±0.02 eV)

radical,anion,electron affinity (eV)
CC1SCCCC1[N]N,CC1SCCCC1[N-]N,0.328
CC1SCCCC1N[NH],CC1SCCCC1N[NH-],0.335
CC=C([N]N)C1CN1,CC=C([N-]N)C1CN1,1.043
CC=C(N[NH])C1CN1,CC=C(N[NH-])C1CN1,0.624
CC=C(NN)C1C[N]1,CC=C(NN)C1C[N-]1,1.411